## Enthalpies of isomers (calculated, isolated molecules, 298.15 K, machine-learned potential, ±1.7 kJ/mol)

### C7H11BrO

isomer	enthalpy above the lowest of these (kJ/mol)
OCC[C@H]1CCC=C1Br	0.0
CO[C@H]1CCC=C[C@@H]1Br	13.5
Br[C@H]1CC[C@H]([C@H]2CO2)C1	43.2

### C3H3F3O2S

isomer	enthalpy above the lowest of these (kJ/mol)
O=C(S)COC(F)(F)F	0.0
OCC(=S)OC(F)(F)F	51.0